Distorted molecules: calculated positions (Å) and forces (eV/Å, ±0.009); atoms in the order of the SMILES, hydrogens last

O=C(O)/C=N/OC(=O)CB(O)O:

Energy above the relaxed shape: 1.436 eV

atom x y z Fx Fy Fz
O1 1.924 4.084 2.722 0.394 -6.858 -6.027
C2 1.992 3.008 1.772 0.038 5.373 4.543
O3 3.052 2.789 0.992 -0.644 0.760 0.992
C4 0.856 2.048 1.605 0.074 0.814 0.645
N5 1.015 1.128 0.742 0.129 -0.067 -0.140
O6 -0.106 0.300 0.685 0.088 0.120 0.071
C7 0.039 -0.707 -0.247 -0.009 -0.053 -0.044
O8 1.010 -0.834 -0.934 0.015 0.016 0.010
C9 -1.173 -1.578 -0.254 0.011 -0.003 0.006
B10 -1.619 -2.023 -1.726 -0.014 0.005 -0.027
O11 -0.750 -2.048 -2.755 0.031 0.010 0.013
O12 -2.891 -2.429 -1.979 0.015 -0.002 0.022
H13 2.873 2.016 0.436 -0.125 -0.123 -0.031
H14 -0.030 2.177 2.215 0.041 0.007 -0.020
H15 -1.974 -1.120 0.321 -0.004 0.005 0.012
H16 -0.888 -2.496 0.271 -0.005 0.005 0.002
H17 0.126 -1.747 -2.487 -0.032 -0.016 -0.017
H18 -3.471 -2.388 -1.220 -0.001 0.004 -0.012

Bond to hydrogen, length, relaxed length, force on H away from its neighbour:
O3–H13 0.969 0.969 0.139
C4–H14 1.083 1.083 -0.044
C9–H15 1.087 1.087 0.011
C9–H16 1.095 1.095 -0.005
O11–H17 0.964 0.964 -0.039
O12–H18 0.956 0.956 -0.009

CC(C)[C@@H]1C=C[C@@H](c2ccc(C#N)cc2)C=C1:

Energy above the relaxed shape: 0.381 eV

atom x y z Fx Fy Fz
C1 -2.907 -1.036 -3.197 -0.008 0.019 0.015
C2 -2.242 -1.671 -1.982 0.029 0.002 -0.014
C3 -1.117 -2.605 -2.408 -0.005 0.000 0.038
C4 -1.758 -0.601 -0.972 -0.002 0.024 -0.025
C5 -0.665 0.262 -1.528 0.003 -0.030 0.031
C6 0.549 0.376 -0.987 0.009 0.031 0.017
C7 0.976 -0.320 0.275 0.142 0.005 0.051
C8 1.496 0.686 1.285 -2.189 0.779 -0.207
C9 0.650 1.684 1.772 -0.441 0.062 -0.107
C10 1.105 2.611 2.695 -0.001 0.008 0.005
C11 2.426 2.548 3.145 0.070 0.347 0.307
C12 2.904 3.505 4.101 -0.069 0.001 -0.025
N13 3.292 4.276 4.872 0.033 0.045 0.049
C14 3.282 1.556 2.667 -0.044 1.915 1.534
C15 2.746 0.711 1.779 4.003 -4.852 -2.405
C16 -0.141 -1.132 0.868 0.050 0.008 0.052
C17 -1.350 -1.240 0.321 -0.042 -0.003 -0.011
H18 -2.185 -0.485 -3.799 -0.005 -0.003 0.002
H19 -3.346 -1.803 -3.834 -0.002 0.001 -0.006
H20 -3.700 -0.347 -2.901 0.008 -0.007 -0.010
H21 -2.997 -2.262 -1.456 -0.017 -0.011 0.011
H22 -0.645 -3.079 -1.547 -0.001 0.000 -0.006
H23 -0.347 -2.056 -2.951 0.015 0.012 -0.014
H24 -1.497 -3.387 -3.063 -0.011 -0.013 -0.007
H25 -2.628 0.038 -0.776 0.007 -0.007 0.003
H26 -0.885 0.816 -2.432 -0.001 0.008 -0.012
H27 1.286 1.020 -1.453 -0.001 -0.001 -0.001
H28 1.810 -0.990 0.040 0.042 -0.014 0.007
H29 -0.372 1.727 1.420 -0.032 0.054 0.027
H30 0.449 3.383 3.070 0.000 0.006 0.005
H31 4.302 1.513 3.020 -0.026 -0.151 -0.132
H32 3.475 -0.137 1.371 -1.525 1.763 0.845
H33 0.074 -1.636 1.803 -0.001 0.004 -0.004
H34 -2.102 -1.844 0.818 0.012 0.002 -0.008

Bond to hydrogen, length, relaxed length, force on H away from its neighbour:
C1–H18 1.090 1.090 -0.006
C1–H19 1.089 1.089 0.004
C1–H20 1.091 1.091 -0.013
C2–H21 1.094 1.094 0.023
C3–H22 1.090 1.090 -0.005
C3–H23 1.090 1.090 0.024
C3–H24 1.089 1.089 0.017
C4–H25 1.097 1.097 -0.009
C5–H26 1.083 1.083 0.014
C6–H27 1.084 1.084 -0.001
C7–H28 1.095 1.095 0.039
C9–H29 1.082 1.082 0.024
C10–H30 1.080 1.080 0.006
C14–H31 1.080 1.080 -0.062
C15–H32 1.190 1.082 -2.479
C16–H33 1.084 1.084 -0.006
C17–H34 1.085 1.085 -0.013